Conformers, calculated (gas phase, atoms numbered as in the SMILES, hydrogens last, ±0.1 kcal/mol)

**CP(C)[C@@H](CCc1nnno1)[C@@H]1CC[C@](O)(Cl)CN(C=O)[C@H]1S**

conformer: shape, ΔE (kcal/mol)
- 1: C1-P2-C4-C5 167°; P2-C4-C5-C6 -48°; C4-C5-C6-C7 84°; C5-C6-C7-N8 27°; P2-C4-C12-C13 -90°; hydrogen bond O16-H···O21 1.99 Å, 0.00
- 2: C1-P2-C4-C5 175°; P2-C4-C5-C6 -172°; C4-C5-C6-C7 170°; C5-C6-C7-N8 112°; P2-C4-C12-C13 90°, 0.66
- 3: C1-P2-C4-C5 85°; P2-C4-C5-C6 -71°; C4-C5-C6-C7 -175°; C5-C6-C7-N8 115°; P2-C4-C12-C13 61°, 1.23
- 4: C1-P2-C4-C5 -163°; P2-C4-C5-C6 -62°; C4-C5-C6-C7 -174°; C5-C6-C7-N8 70°; P2-C4-C12-C13 -64°; hydrogen bond O16-H···O21 2.03 Å, 1.90
- 5: C1-P2-C4-C5 92°; P2-C4-C5-C6 -81°; C4-C5-C6-C7 -59°; C5-C6-C7-N8 120°; P2-C4-C12-C13 -76°, 2.55

**CP(C)[C@@H](CO)Sc1[nH]nnc1[C@@H](Sc1nnco1)[N+](=O)[O-]**

- 1: C1-P2-C4-C5 175°; P2-C4-C5-O6 -170°; C4-C5-O6-H32 -178°; P2-C4-S7-C8 142°; C4-S7-C8-N9 54°; hydrogen bond N9-H···O6 1.93 Å, 0.00
- 2: C1-P2-C4-C5 176°; P2-C4-C5-O6 -172°; C4-C5-O6-H32 79°; P2-C4-S7-C8 147°; C4-S7-C8-N9 80°; hydrogen bond N9-H···O6 2.25 Å, 1.92
- 3: C1-P2-C4-C5 -47°; P2-C4-C5-O6 71°; C4-C5-O6-H32 154°; P2-C4-S7-C8 81°; C4-S7-C8-N9 -79°, 2.55
- 4: C1-P2-C4-C5 66°; P2-C4-C5-O6 179°; C4-C5-O6-H32 75°; P2-C4-S7-C8 153°; C4-S7-C8-N9 81°; hydrogen bond N9-H···O6 2.26 Å, 2.91
- 5: C1-P2-C4-C5 65°; P2-C4-C5-O6 -177°; C4-C5-O6-H32 -171°; P2-C4-S7-C8 145°; C4-S7-C8-N9 56°; hydrogen bond N9-H···O6 1.93 Å, 3.23

**CP(C)[C@@H](CO)c1cccc(C(F)F)c1**

- 1: C1-P2-C4-C5 172°; P2-C4-C5-O6 -178°; C4-C5-O6-H25 -62°; P2-C4-C7-C8 118°; C10-C11-C12-F13 25°, 0.00
- 2: C1-P2-C4-C5 -85°; P2-C4-C5-O6 -64°; C4-C5-O6-H25 54°; P2-C4-C7-C8 94°; C10-C11-C12-F13 -150°, 0.23
- 3: C1-P2-C4-C5 -86°; P2-C4-C5-O6 -64°; C4-C5-O6-H25 54°; P2-C4-C7-C8 -87°; C10-C11-C12-F13 32°, 0.28
- 4: C1-P2-C4-C5 -80°; P2-C4-C5-O6 -172°; C4-C5-O6-H25 -60°; P2-C4-C7-C8 95°; C10-C11-C12-F13 35°, 0.59
- 5: C1-P2-C4-C5 162°; P2-C4-C5-O6 50°; C4-C5-O6-H25 -77°; P2-C4-C7-C8 -89°; C10-C11-C12-F13 29°, 0.77

**CP(C)[C@@H](CO)n1cc2nncc(Cc3nccs3)c2c1**

- 1: C1-P2-C4-C5 -81°; P2-C4-C5-O6 -175°; C4-C5-O6-H31 -67°; P2-C4-N7-C8 94°; C12-C13-C14-C15 125°, 0.00
- 2: C1-P2-C4-C5 -85°; P2-C4-C5-O6 -65°; C4-C5-O6-H31 58°; P2-C4-N7-C8 95°; C12-C13-C14-C15 123°, 1.13
- 3: C1-P2-C4-C5 84°; P2-C4-C5-O6 56°; C4-C5-O6-H31 -56°; P2-C4-N7-C8 -66°; C12-C13-C14-C15 125°, 1.34
- 4: C1-P2-C4-C5 87°; P2-C4-C5-O6 -63°; C4-C5-O6-H31 176°; P2-C4-N7-C8 118°; C12-C13-C14-C15 -124°, 1.53
- 5: C1-P2-C4-C5 97°; P2-C4-C5-O6 -53°; C4-C5-O6-H31 83°; P2-C4-N7-C8 114°; C12-C13-C14-C15 -125°, 1.83

**CP(C)[C@@H](Cc1nccnc1N)c1n[nH]nc1CCO**

- 1: C1-P2-C4-C5 -62°; P2-C4-C5-C6 -56°; C4-C5-C6-N7 104°; N10-C11-N12-H32 152°; P2-C4-C13-N14 -77°; hydrogen bond N12-H···O20 2.30 Å, 0.00
- 2: C1-P2-C4-C5 167°; P2-C4-C5-C6 149°; C4-C5-C6-N7 -116°; N10-C11-N12-H32 12°; P2-C4-C13-N14 118°; hydrogen bond O20-H···N16 2.12 Å, 0.47
- 3: C1-P2-C4-C5 -63°; P2-C4-C5-C6 -160°; C4-C5-C6-N7 -96°; N10-C11-N12-H32 16°; P2-C4-C13-N14 -53°; hydrogen bond O20-H···N16 2.14 Å, 0.98
- 4: C1-P2-C4-C5 175°; P2-C4-C5-C6 165°; C4-C5-C6-N7 -126°; N10-C11-N12-H32 11°; P2-C4-C13-N14 99°; hydrogen bond O20-H···N16 2.10 Å, 1.60
- 5: C1-P2-C4-C5 174°; P2-C4-C5-C6 -81°; C4-C5-C6-N7 113°; N10-C11-N12-H32 158°; P2-C4-C13-N14 118°, 3.18

**CP(C)[C@@](Cl)(c1cccc(CCO)c1)c1nnno1**

- 1: C1-P2-C4-Cl5 -58°; P2-C4-C6-C7 -113°; C9-C10-C11-C12 92°; C10-C11-C12-O13 -63°; C11-C12-O13-H33 61°, 0.00
- 2: C1-P2-C4-Cl5 -57°; P2-C4-C6-C7 68°; C9-C10-C11-C12 95°; C10-C11-C12-O13 -63°; C11-C12-O13-H33 64°, 0.05
- 3: C1-P2-C4-Cl5 79°; P2-C4-C6-C7 119°; C9-C10-C11-C12 87°; C10-C11-C12-O13 64°; C11-C12-O13-H33 -61°, 0.86
- 4: C1-P2-C4-Cl5 -57°; P2-C4-C6-C7 -110°; C9-C10-C11-C12 83°; C10-C11-C12-O13 -67°; C11-C12-O13-H33 175°, 0.88
- 5: C1-P2-C4-Cl5 78°; P2-C4-C6-C7 130°; C9-C10-C11-C12 -96°; C10-C11-C12-O13 62°; C11-C12-O13-H33 -59°, 2.04